## Electron affinities of radicals (computed, isolated molecules, 298.15 K, machine-learned potential, ±0.02 eV)

{"radical": "[O]C1CCN(Br)CC1", "anion": "[O-]C1CCN(Br)CC1", "electron_affinity_ev": 2.354}